Calculated bond lengths and angles (gas phase, atoms numbered as in the SMILES, hydrogens last)

COC(=O)c1ncc(Cl)nc1/C(=N/[C@H]1CCC[C@@H]1S)NO

bond: length (Å)
C1-O2: 1.433
O2-C3: 1.330
C3=O4: 1.203
C3-C5: 1.503
C5:N6: 1.334
N6:C7: 1.328
C7:C8: 1.392
C8-Cl9: 1.722
C8:N10: 1.316
N10:C11: 1.337
C11-C12: 1.489
C12=N13: 1.274
N13-C14: 1.459
C14-C15: 1.533
C15-C16: 1.527
C16-C17: 1.525
C17-C18: 1.534
C18-S19: 1.815
C12-N20: 1.388
N20-O21: 1.408
C11:C5: 1.398
C18-C14: 1.566

angle: value (degrees)
C1-O2-C3: 114.5
O2-C3-O4: 125.6
O2-C3-C5: 110.8
O4-C3-C5: 123.4
C3-C5-N6: 114.5
C3-C5-C11: 124.0
N6-C5-C11: 121.4
C5-N6-C7: 117.7
N6-C7-C8: 120.5
C7-C8-Cl9: 119.7
C7-C8-N10: 122.5
Cl9-C8-N10: 117.8
C8-N10-C11: 117.3
N10-C11-C12: 117.0

COC(=O)c1ncc(NC(=O)[C@H]2CCc3[nH]ncc32)n1C#N

bond: length (Å)
C1-O2: 1.435
O2-C3: 1.325
C3=O4: 1.209
C3-C5: 1.470
C5:N6: 1.299
N6:C7: 1.377
C7:C8: 1.368
C8-N9: 1.375
N9-C10: 1.377
C10=O11: 1.212
C10-C12: 1.521
C12-C13: 1.567
C13-C14: 1.554
C14-C15: 1.493
C15:N16: 1.345
N16:N17: 1.354
N17:C18: 1.332
C18:C19: 1.411
C8:N20: 1.390
N20-C21: 1.345
C21#N22: 1.159
N20:C5: 1.394
C19-C12: 1.499
C19:C15: 1.371

angle: value (degrees)
C1-O2-C3: 114.1
O2-C3-O4: 125.7
O2-C3-C5: 112.4
O4-C3-C5: 121.9
C3-C5-N6: 129.5
C3-C5-N20: 119.7
N6-C5-N20: 110.8
C5-N6-C7: 107.2
N6-C7-C8: 109.8
C7-C8-N9: 135.3
C7-C8-N20: 106.0
N9-C8-N20: 118.7
C8-N9-C10: 123.6
N9-C10-O11: 122.3

COC(=O)c1ncc(NC(=O)c2ncc[nH]2)s1

bond: length (Å)
C1-O2: 1.433
O2-C3: 1.330
C3=O4: 1.209
C3-C5: 1.477
C5:N6: 1.304
N6:C7: 1.360
C7:C8: 1.373
C8-N9: 1.385
N9-C10: 1.357
C10=O11: 1.220
C10-C12: 1.470
C12:N13: 1.317
N13:C14: 1.370
C14:C15: 1.373
C15:N16: 1.367
C8:S17: 1.718
S17:C5: 1.729
N16:C12: 1.351

angle: value (degrees)
C1-O2-C3: 114.0
O2-C3-O4: 124.8
O2-C3-C5: 112.8
O4-C3-C5: 122.3
C3-C5-N6: 126.1
C3-C5-S17: 117.6
N6-C5-S17: 116.3
C5-N6-C7: 110.0
N6-C7-C8: 115.1
C7-C8-N9: 125.4
C7-C8-S17: 110.7
N9-C8-S17: 123.8
C8-N9-C10: 124.5
N9-C10-O11: 124.5

COC(=O)c1ncc(NS(=O)(=O)c2cc[nH]c2)nc1S

bond: length (Å)
C1-O2: 1.432
O2-C3: 1.330
C3=O4: 1.210
C3-C5: 1.484
C5:N6: 1.336
N6:C7: 1.320
C7:C8: 1.405
C8-N9: 1.391
N9-S10: 1.662
S10=O11: 1.422
S10=O12: 1.424
S10-C13: 1.724
C13:C14: 1.424
C14:C15: 1.368
C15:N16: 1.374
N16:C17: 1.358
C8:N18: 1.325
N18:C19: 1.338
C19-S20: 1.752
C19:C5: 1.405
C17:C13: 1.377

angle: value (degrees)
C1-O2-C3: 114.0
O2-C3-O4: 124.1
O2-C3-C5: 113.2
O4-C3-C5: 122.7
C3-C5-N6: 118.3
C3-C5-C19: 120.7
N6-C5-C19: 121.0
C5-N6-C7: 118.7
N6-C7-C8: 120.1
C7-C8-N9: 123.1
C7-C8-N18: 122.0
N9-C8-N18: 114.9
C8-N9-S10: 124.2
N9-S10-O11: 103.5

COC(=O)c1ncc2c(Cl)nncc2c1C(=O)NC(F)F

bond: length (Å)
C1-O2: 1.439
O2-C3: 1.319
C3=O4: 1.210
C3-C5: 1.504
C5:N6: 1.357
N6:C7: 1.311
C7:C8: 1.412
C8:C9: 1.425
C9-Cl10: 1.724
C9:N11: 1.297
N11:N12: 1.367
N12:C13: 1.306
C13:C14: 1.427
C14:C15: 1.422
C15-C16: 1.507
C16=O17: 1.216
C16-N18: 1.361
N18-C19: 1.414
C19-F20: 1.348
C19-F21: 1.357
C15:C5: 1.382
C14:C8: 1.398

angle: value (degrees)
C1-O2-C3: 114.7
O2-C3-O4: 124.8
O2-C3-C5: 111.7
O4-C3-C5: 123.5
C3-C5-N6: 112.0
C3-C5-C15: 123.6
N6-C5-C15: 124.3
C5-N6-C7: 118.5
N6-C7-C8: 122.6
C7-C8-C9: 125.0
C7-C8-C14: 119.0
C9-C8-C14: 116.0
C8-C9-Cl10: 119.0
C8-C9-N11: 124.9

COC(=O)c1ncc2cnnnc2c1N

bond: length (Å)
C1-O2: 1.432
O2-C3: 1.328
C3=O4: 1.218
C3-C5: 1.480
C5:N6: 1.357
N6:C7: 1.307
C7:C8: 1.416
C8:C9: 1.407
C9:N10: 1.313
N10:N11: 1.363
N11:N12: 1.290
N12:C13: 1.360
C13:C14: 1.433
C14-N15: 1.339
C14:C5: 1.404
C13:C8: 1.389

angle: value (degrees)
C1-O2-C3: 114.4
O2-C3-O4: 123.1
O2-C3-C5: 113.7
O4-C3-C5: 123.2
C3-C5-N6: 117.2
C3-C5-C14: 119.2
N6-C5-C14: 123.6
C5-N6-C7: 120.4
N6-C7-C8: 121.5
C7-C8-C9: 126.7
C7-C8-C13: 119.1
C9-C8-C13: 114.2
C8-C9-N10: 122.8
C9-N10-N11: 119.5